Reaction enthalpies from bond strengths, calculated (isolated molecules, 298.15 K, bond dissociation enthalpies in kJ/mol, ±2 kJ/mol)

OCC1CC2CCCC1C2 + C → CO + CC1CC2CCCC1C2
Broken: O-C in OCC1CC2CCCC1C2 397, C-H in C 438
Formed: O-C in CO 384, C-H in CC1CC2CCCC1C2 425
ΔH = 835 - 809 = 26 kJ/mol